Isomers, calculated (gas phase, 298.15 K)

**C10H15N (±0.9 kJ/mol)**

isomer: enthalpy above the lowest of these (kJ/mol)
NC[C@@H]1C=C[C@@H](C2CC2)C=C1: 6
NC[C@@H]1C=C[C@H](C2CC2)C=C1: 0

**C14H17FN4OS (±1.3 kJ/mol)**

N[C@H]1CSC[C@@H]1/C=C\CCOc1cnc2[nH]cnc2c1F: 8
N[C@H]1CSC[C@H]1/C=C\CCOc1cnc2[nH]cnc2c1F: 6
N[C@H]1CSC[C@@H]1/C=C/CCOc1cnc2[nH]cnc2c1F: 3
N[C@H]1CSC[C@H]1/C=C/CCOc1cnc2[nH]cnc2c1F: 0

**C12H9N3O5S (±4 kJ/mol)**

CC(=O)Nc1ccccc1OC(=O)c1cnsc1[N+](=O)[O-]: 280
CS(=O)(=O)c1ccc2ncc3n[nH]c(C(=O)O)c3c2c1O: 2
O=C(O)Oc1nc(Oc2cccc3c2NCS3)cnc1O: 0

**C5H6F3NO (±0.8 kJ/mol)**

FC(F)(F)[N@]1C[C@@H]1[C@H]1CO1: 15
FC(F)(F)[N@]1C[C@@H]1[C@@H]1CO1: 13
FC(F)(F)[N@]1C[C@H]1[C@@H]1CO1: 6
FC(F)(F)[N@]1C[C@H]1[C@H]1CO1: 0

**C13H15FO (±3 kJ/mol)**

COC/C=C/[C@H]1C[C@H]1c1ccc(F)cc1: 194
C=C[C@H](CF)O/C=C\c1ccc(C)cc1: 147
O=C[C@@H]1CC[C@@H](c2ccc(F)cc2)CC1: 0

**C17H22N2O4S (±1.4 kJ/mol)**

C#C[C@H](C(=O)c1ccncc1)S(=O)(=O)[C@@H]1CNC[C@H](C)C[C@@H]1OC: 12
C#C[C@H](C(=O)c1ccncc1)S(=O)(=O)[C@H]1CNC[C@@H](C)C[C@H]1OC: 11
C#C[C@H](C(=O)c1ccncc1)S(=O)(=O)[C@H]1CNC[C@@H](C)C[C@@H]1OC: 3
C#C[C@H](C(=O)c1ccncc1)S(=O)(=O)[C@@H]1CNC[C@H](C)C[C@H]1OC: 0

**C6H9F3O2 (±2 kJ/mol)**

CC(C)[C@H]1O[C@@H]1OC(F)(F)F: 157
CC(=O)O[C@H](C)CC(F)(F)F: 0

**C11H22N6O5SSi (±1.4 kJ/mol)**

CCOC(=O)[C@H]1CN[C@@](N)(S(=O)(=O)Nc2nnno2)[C@H]1[Si](C)(C)C: 33
CCOC(=O)[C@H]1CN[C@](N)(S(=O)(=O)Nc2nnno2)[C@H]1[Si](C)(C)C: 15
CCOC(=O)[C@H]1CN[C@](N)(S(=O)(=O)Nc2nnno2)[C@@H]1[Si](C)(C)C: 11
CCOC(=O)[C@H]1CN[C@@](N)(S(=O)(=O)Nc2nnno2)[C@@H]1[Si](C)(C)C: 0